## Reaction thermochemistry, computed (gas phase, 298.15 K, ±0.8 kcal/mol)

reaction: type | heat of reaction (kcal/mol) | ΔG (kcal/mol) | log10 K
- NCC(CCCO)C(N)=O + C → CC(CN)CCCO + NC=O: exchange of groups with methane | 10.7 | 8.1 | -6.0
- CCC(Cc1cccs1)C(=O)O + ClCl → CCC(Cc1cc(Cl)cs1)C(=O)O + Cl: chlorination of the aromatic ring | -28.3 | -27.7 | 20.3
- CN(C)c1ccc(-c2ccccc2)s1 + ClCl → CN(C)c1ccc(-c2cccc(Cl)c2)s1 + Cl: chlorination of the aromatic ring | -29.7 | -29.1 | 21.3
- CC(=O)NC(=O)CCC(=O)OC(C)=O + C → CC(=O)NC=O + CCCC(=O)OC(C)=O: exchange of groups with methane | 10.0 | 6.2 | -4.6
- COC(=O)c1nc(OC(C)=O)c[nH]1 + O → CC(=O)Oc1c[nH]c(C(=O)O)n1 + CO: hydrolysis of the C(=O)-O bond | 3.4 | 2.4 | -1.7
- CC(=O)OC1CCN(CO)C(=O)C1 + ClCl → CC(=O)OC1CC(=O)N(CO)C(Cl)C1 + Cl: chlorination of a saturated carbon | -30.9 | -30.6 | 22.4
- COP(=O)(CC(C)C)OC + O → CO + COP(=O)(O)CC(C)C: hydrolysis of the phosphate | 2.2 | 1.5 | -1.1
- CC(C)CNC(=O)c1cccc([N+](=O)[O-])c1 + 3 [H][H] → CC(C)CNC(=O)c1cccc(N)c1 + 2 O: reduction of the nitro group with hydrogen | -110.2 | -107.1 | 78.5
- CCc1cccc(C(=O)OCN)c1 + O[N+](=O)[O-] → CCc1cc(C(=O)OCN)ccc1[N+](=O)[O-] + O: nitration of the aromatic ring with nitric acid | -26.1 | -24.7 | 18.1
- O=[N+]([O-])c1cc(O)no1 + O[N+](=O)[O-] → O=[N+]([O-])c1onc(O)c1[N+](=O)[O-] + O: nitration of the aromatic ring with nitric acid | -15.3 | -13.7 | 10.0
- Cc1ccc(CC(=O)ON=CC(F)(F)F)cc1 + ClCl → Cc1ccc(C(Cl)C(=O)ON=CC(F)(F)F)cc1 + Cl: chlorination of a saturated carbon | -24.4 | -23.8 | 17.4
- C=CC=C(C(N)=O)C(=O)S(C)=O + O → C=CC(O)C(C(N)=O)C(=O)S(C)=O: addition of water to the C=C bond | -8.6 | 3.3 | -2.4